**Tautomers, computed (isolated molecules, 298.15 K, from a machine-learned potential, ±0.4 kcal/mol)**

tautomer A: tautomer B; ΔH (A to B) (kcal/mol); ΔG (A to B) (kcal/mol); B at equilibrium (%)
- NCCc1c[nH]cn1: NCCc1cnc[nH]1; -1.6; -1.0; 85
- ON=CC1CCCC1: O=NCC1CCCC1; 15.7; 15.3; <1
- CC(C)CNC(=O)OCC(F)(F)F: CC(C)CN=C(O)OCC(F)(F)F; 19.8; 19.6; <1